## Reaction thermochemistry, calculated (gas phase, 298.15 K, machine-learned potential, ±0.6 kcal/mol)

reaction	type	heat of reaction (kcal/mol)
C=CCC(CCO)=NO + hydrogen bromide (Br) → OCCC(CCCBr)=NO	addition of hydrogen bromide to the C=C bond	-17.5
C=CCC(CCc1ccccc1)=NO + methane (C) → C=CCC(CC)=NO + toluene (Cc1ccccc1)	exchange of groups with methane	4.5
C=CCC(CO)=NO + methane (C) → ethylene (C=C) + CCC(CO)=NO	exchange of groups with methane	4.8
C=CCCC(=NO)C(C)=O + water (O) → C=CCCC(=NO)C(C)(O)O	hydration of the carbonyl group	-3.4
C=CCCC(=NO)c1ccco1 + hydrogen ([H][H]) → CCCCC(=NO)c1ccco1	hydrogenation of the C=C bond	-29.7
C=CCCC(C#CC)=NO + hydrogen bromide (Br) → CC#CC(CCCCBr)=NO	addition of hydrogen bromide to the C=C bond	-16.7